**Geometry (computed, gas phase, Å, at the energy minimum)**

32
C13H17NO
N -4.8376 -0.9446 0.0057
H -0.1621 0.1998 0.5004
C 3.5953 -1.4242 1.3705
C 3.2267 -0.0881 1.2680
H 4.1004 -1.7761 2.2591
H -5.1287 0.0156 -0.1237
C 3.3214 -2.3051 0.3289
C -2.4721 -0.5479 -0.4502
H 2.9393 2.4774 0.4104
H -2.2587 -0.8378 0.5804
C 0.8762 2.1006 0.8838
C 2.6821 -1.8388 -0.8138
H -3.5759 -2.3065 -0.9244
C -2.5620 0.9624 -0.5234
H -1.6191 -0.8663 -1.0556
H 0.6212 3.1593 0.8286
H 3.4460 0.5934 2.0807
C 2.3156 -0.4998 -0.9113
C 2.5809 0.3913 0.1273
H 1.0951 1.8679 1.9295
O -3.5515 1.5159 -0.9724
C -3.7436 -1.2298 -0.9192
H 3.6085 -3.3440 0.4053
H 1.9460 2.0963 -0.9893
C 2.1400 1.8281 0.0501
H 1.8198 -0.1408 -1.8045
H -1.5744 2.8492 -0.1342
H 2.4696 -2.5154 -1.6296
H -5.6361 -1.5249 -0.2107
C -1.4238 1.7787 -0.0529
C -0.2845 1.2755 0.4347
H -3.9540 -0.9215 -1.9482
SMILES: NCCC(=O)/C=C/CCc1ccccc1

19
C6H10FNO
H -1.3871 -3.7030 -1.7329
H 0.9858 -1.2062 -1.0988
C -1.0265 -2.7603 -2.1474
H 0.3978 1.4743 2.6273
C 0.9078 1.8717 1.7438
C 0.0013 -1.0035 -0.6997
H -1.6592 -2.4943 -2.9960
H 0.1700 3.7757 1.7003
C -0.1450 0.0624 0.3267
H 1.8772 2.2510 2.0654
H 1.6298 1.1193 -0.1409
N 0.1828 2.9636 1.0988
F 0.2539 -2.9674 -2.6208
C 1.1308 0.7444 0.7565
H -0.7797 2.6821 0.9649
H 1.7839 -0.0263 1.1776
C -1.0619 -1.6885 -1.1204
O -1.2284 0.3604 0.7934
H -2.0334 -1.4553 -0.6977
SMILES: NCCC(=O)/C=C/CF

19
C6H10FNO
C 0.4711 1.3260 -2.0694
H -1.4808 1.3563 -1.1298
O 0.8989 0.2258 0.4467
H -2.2471 -0.7364 0.3463
C -1.0349 -1.1330 2.0104
H 0.0666 1.7846 -2.9709
C 0.2518 -1.0673 2.7647
H 2.1201 0.7357 -3.1199
F 0.0585 -1.6561 4.0089
H 1.0472 -1.6063 2.2528
H 0.5822 -0.0423 2.9187
C -0.2359 0.0924 0.0178
H 1.9898 0.0458 -1.6553
C -0.6607 0.6562 -1.3162
H 0.8865 2.1261 -1.4484
N 1.4615 0.3299 -2.4700
C -1.2676 -0.6268 0.7926
H -1.0756 -0.1617 -1.9109
H -1.8317 -1.6488 2.5320
SMILES: NCCC(=O)/C=C\CF

22
C7H11NO3
O -2.1460 1.6939 1.6262
H -1.5919 2.1765 3.1588
C 0.1981 1.6384 3.3710
C 0.1524 1.0903 1.9470
N 1.7480 -1.9888 -1.8101
C -1.1396 1.1703 1.1630
O 1.2050 1.5356 4.0163
H 2.0679 -2.9354 -1.6611
C -0.1930 -0.5462 -2.1784
H -2.1451 0.7010 -0.6843
H 0.1744 -2.3872 -3.2170
C 0.3457 -1.9747 -2.2177
H 0.8104 -0.0626 -0.2958
C -1.1839 0.6078 -0.1931
H -1.2122 -0.5173 -2.5639
H 2.3300 -1.5967 -2.5389
H 0.9338 1.6088 1.3897
C -0.1422 0.0293 -0.8031
H 0.4765 0.0508 2.0009
O -0.8949 2.2263 3.8468
H 0.4225 0.0693 -2.8424
H -0.2158 -2.5894 -1.5139
SMILES: NCC/C=C/C(=O)CC(=O)O

22
C7H10F3NO
H 0.5274 2.5613 2.7015
H 1.2781 -0.7503 -1.4540
C 0.8902 2.2389 1.7193
F -1.6696 -3.6236 -2.3815
C -1.2960 -1.3932 -1.7701
H -0.8402 -1.1754 -2.7354
H 2.4899 0.1855 0.3228
N 0.1220 2.7730 0.6010
O -1.5207 0.1554 0.0039
H -2.3699 -1.2414 -1.8298
H 0.0089 3.7727 0.6904
C -0.7418 -0.4634 -0.6956
F 0.2471 -3.1692 -1.5133
F -1.5139 -3.1986 -0.2744
H 1.9201 2.5896 1.6250
H -0.1564 0.3699 1.8557
C 1.4094 0.1615 0.4206
H -0.8003 2.3560 0.5845
H 1.4790 0.3487 2.5233
C 0.8637 0.7101 1.6971
C 0.7263 -0.3557 -0.6114
C -1.0533 -2.8518 -1.4795
SMILES: NCC/C=C\C(=O)CC(F)(F)F

19
C6H10ClNO
H 1.6353 -0.4267 0.5113
C 0.7154 -0.5815 -0.0452
H 0.4749 2.5131 -2.3843
H 2.2210 0.9230 -1.7294
N 0.2057 1.6357 -1.9613
C 1.2498 0.6349 -2.1501
O 0.5847 -0.3534 2.7814
C -1.7700 -0.5313 2.8228
C -0.4259 -0.4749 2.1205
Cl -2.9040 0.6553 2.1280
H -1.6354 -0.3021 3.8732
H 1.3896 0.4919 -3.2212
H 0.0639 1.8153 -0.9754
H -2.2188 -1.5151 2.7010
H -0.1459 -0.9823 -1.9534
H -1.3801 -0.7426 0.1486
C 0.8148 -0.6911 -1.5292
H 1.5528 -1.4544 -1.7845
C -0.4279 -0.6137 0.6473
SMILES: NCC/C=C/C(=O)CCl